Isomers, calculated (gas phase, 298.15 K)

C11H18ClF2NO4 (±1.2 kJ/mol)

isomer	ΔH relative to the lowest isomer listed (kJ/mol)
CCO[C@H]1NCC[C@](F)(C(=O)OCF)C[C@H](O)[C@H]1Cl	0.0
CCO[C@H]1NCC[C@](F)(C(=O)OCF)C[C@H](O)[C@@H]1Cl	0.3
CCO[C@H]1NCC[C@](F)(C(=O)OCF)C[C@@H](O)[C@@H]1Cl	0.4
CCO[C@H]1NCC[C@@](F)(C(=O)OCF)C[C@H](O)[C@H]1Cl	4.0

C8H10N2OS (±0.9 kJ/mol)

isomer	ΔH relative to the lowest isomer listed (kJ/mol)
C[S@](=O)[C@H]1N[C@@H]1c1ccncc1	0.0
C[S@](=O)[C@@H]1N[C@H]1c1ccncc1	3.3
C[S@](=O)[C@@H]1N[C@@H]1c1ccncc1	19.4
C[S@](=O)[C@H]1N[C@H]1c1ccncc1	20.1

C12H18N2O (±3 kJ/mol)

isomer	ΔH relative to the lowest isomer listed (kJ/mol)
O=Cc1cc(CNC2CCCCC2)c[nH]1	0.0
Cc1cc(NC(C)(C)C)ccc1/C=N/O	104.8
CC(C)(C)n1cnc(/C=C/C2COC2)c1	127.7

C12H17N5O2 (±1.2 kJ/mol)

isomer	ΔH relative to the lowest isomer listed (kJ/mol)
CC(=O)N[C@H]1CCc2c(cnnc2C(N)=O)[C@H]1CN	0.0
CC(=O)N[C@H]1CCc2c(cnnc2C(N)=O)[C@@H]1CN	4.1

C15H23N3OSSi (±1.3 kJ/mol)

isomer	ΔH relative to the lowest isomer listed (kJ/mol)
C[Si](C)(C)[C@H](C(=O)c1ccncn1)[C@]12CCS[C@H]1CCN2	0.0
C[Si](C)(C)[C@H](C(=O)c1ccncn1)[C@@]12CCS[C@@H]1CCN2	3.3
C[Si](C)(C)[C@H](C(=O)c1ccncn1)[C@@]12CCS[C@H]1CCN2	41.8
C[Si](C)(C)[C@H](C(=O)c1ccncn1)[C@]12CCS[C@@H]1CCN2	58.7

C11H12N4OS2 (±3 kJ/mol)

isomer	ΔH relative to the lowest isomer listed (kJ/mol)
CSc1cnc(/C(CO)=N\c2ncsn2)cc1C	0.0
CSc1cc(C(=O)Nc2cccnc2)sc1NN	31.1
NN/C(=N/O)c1cccnc1CSc1cccs1	191.7

C11H12O2 (±1 kJ/mol)

isomer	ΔH relative to the lowest isomer listed (kJ/mol)
O=C(O)[C@H]1C[C@@H]1Cc1ccccc1	0.0
O=C(O)[C@H]1C[C@H]1Cc1ccccc1	2.2

C9H16N2O2 (±1 kJ/mol)

isomer	ΔH relative to the lowest isomer listed (kJ/mol)
CC(=O)N[C@H]1C[C@@H](CN)CCC1=O	0.0
CC(=O)N[C@H]1C[C@H](CN)CCC1=O	2.4